# Computed bonds broken and formed (isolated molecules, 298.15 K, bond dissociation enthalpies in kJ/mol, ±2 kJ/mol)

CP(C)CC(=N)OCC(F)(F)F + Br → FC(F)(F)CBr + CP(C)CC(=N)O: ΔH -10.0 kJ/mol
  broken: C-O in CP(C)CC(=N)OCC(F)(F)F 331.3, Br-H in Br 364.7
  formed: C-Br in FC(F)(F)CBr 288.2, O-H in CP(C)CC(=N)O 417.8